## Reaction enthalpies from bond strengths, calculated (gas phase, 298.15 K, bond dissociation enthalpies in kcal/mol, machine-learned potential, ±0.5 kcal/mol)

CC(=O)CN=C=N + ClCl → N=C=NCCl + CC(=O)Cl
Broken: C-C in CC(=O)CN=C=N 76.4, Cl-Cl in ClCl 57.8
Formed: C-Cl in N=C=NCCl 76.8, C-Cl in CC(=O)Cl 84.2
ΔH = 134.2 - 161.0 = -26.8 kcal/mol